# Calculated conformers (gas phase, atoms numbered as in the SMILES, hydrogens last, ±0.4 kJ/mol)

## COC/C=N\CN(C)C

conformer: shape | ΔE (kJ/mol)
1: C1-O2-C3-C4 179°; O2-C3-C4-N5 178°; C4-N5-C6-N7 177°; N5-C6-N7-C8 -63° | 0.0
2: C1-O2-C3-C4 75°; O2-C3-C4-N5 -172°; C4-N5-C6-N7 -179°; N5-C6-N7-C8 -63° | 3.1
3: C1-O2-C3-C4 -176°; O2-C3-C4-N5 -155°; C4-N5-C6-N7 -61°; N5-C6-N7-C8 -67° | 5.0
4: C1-O2-C3-C4 72°; O2-C3-C4-N5 -152°; C4-N5-C6-N7 -61°; N5-C6-N7-C8 -66° | 6.1

## COC(=O)c1nc(C)c2onnc2c1C(C)=O

1: C1-O2-C3-O4 0°; O2-C3-C5-N6 -18°; C13-C14-C15-C16 -83° | 0.0
2: C1-O2-C3-O4 2°; O2-C3-C5-N6 -62°; C13-C14-C15-C16 -39° | 2.6
3: C1-O2-C3-O4 8°; O2-C3-C5-N6 -112°; C13-C14-C15-C16 25° | 3.0
4: C1-O2-C3-O4 2°; O2-C3-C5-N6 -151°; C13-C14-C15-C16 -112° | 9.9

## C[C@H]1C[C@H](Cl)CC[C@H](Cc2cccc(B(O)O)c2)S1

1: C7-C8-C9-C10 176°; C8-C9-C10-C11 -72°; C13-C14-B15-O16 -176°; C14-B15-O16-H37 2°; C14-B15-O17-H38 -180° | 0.0
2: C7-C8-C9-C10 177°; C8-C9-C10-C11 -74°; C13-C14-B15-O16 -177°; C14-B15-O16-H37 -179°; C14-B15-O17-H38 1° | 3.2
3: C7-C8-C9-C10 179°; C8-C9-C10-C11 110°; C13-C14-B15-O16 -180°; C14-B15-O16-H37 -180°; C14-B15-O17-H38 -180° | 8.2
4: C7-C8-C9-C10 54°; C8-C9-C10-C11 73°; C13-C14-B15-O16 -180°; C14-B15-O16-H37 180°; C14-B15-O17-H38 180° | 9.2
5: C7-C8-C9-C10 -177°; C8-C9-C10-C11 -66°; C13-C14-B15-O16 -28°; C14-B15-O16-H37 -5°; C14-B15-O17-H38 -5° | 9.9